## Electron affinities of radicals, calculated (gas phase, 298.15 K, from a machine-learned potential, ±0.6 kcal/mol)

| radical | anion | electron affinity (kcal/mol) |
| --- | --- | --- |
| N#C[C]1CCCC1(O)NC(=O)c1ncn[nH]1 | N#C[C-]1CCCC1(O)NC(=O)c1ncn[nH]1 | 47.5 |
| N#CC1CCCC1([O])NC(=O)c1ncn[nH]1 | N#CC1CCCC1([O-])NC(=O)c1ncn[nH]1 | 78.1 |
| N#CC1CCCC1(O)[N]C(=O)c1ncn[nH]1 | N#CC1CCCC1(O)[N-]C(=O)c1ncn[nH]1 | 96.3 |
| N#CC1CCCC1(O)NC(=O)C1=NC=N[N]1 | N#CC1CCCC1(O)NC(=O)c1ncn[n-]1 | 98.9 |